Computed electron affinities of radicals (gas phase, 298.15 K, machine-learned potential, ±0.02 eV)

radical                        anion                           electron affinity (eV)
CC([O])F                       CC([O-])F                       2.615
CC([O])N(C)C                   CC([O-])N(C)C                   2.134
CC([O])P(C)C                   CC([O-])P(C)C                   1.972
CC(O)[S]                       CC(O)[S-]                       2.419
CC([O])[SiH3]                  CC([O-])[SiH3]                  1.850
CC([O])c1ccc(F)cc1             CC([O-])c1ccc(F)cc1             2.367
CC([O])c1ccc(N)cc1             CC([O-])c1ccc(N)cc1             2.142
CC(O)c1ccc([NH])cc1            CC(O)c1ccc([NH-])cc1            1.808
CC([O])c1ccc([N+](=O)[O-])cc1  CC([O-])c1ccc([N+](=O)[O-])cc1  2.723
CC([O])c1ccccc1                CC([O-])c1ccccc1                2.232
CCC([O])CC(C)(C)C              CCC([O-])CC(C)(C)C              2.132